## Bond lengths and angles, calculated (gas phase, atoms numbered as in the SMILES, hydrogens last)

### CCc1cc(C(N)=O)no1

bond    length (Å)
C1-C2   1.527
C2-C3   1.485
C3:C4   1.356
C4:C5   1.416
C5-C6   1.491
C6-N7   1.350
C6=O8   1.216
C5:N9   1.310
N9:O10  1.383
O10:C3  1.353
C1-H11  1.088
C1-H12  1.088
C1-H13  1.089
C2-H14  1.091
C2-H15  1.089
C4-H16  1.073
N7-H17  1.003
N7-H18  1.003

angle      value (degrees)
C1-C2-C3   112.5
C2-C3-C4   134.1
C2-C3-O10  116.3
C4-C3-O10  109.6
C3-C4-C5   103.6
C4-C5-C6   126.9
C4-C5-N9   112.1
C6-C5-N9   121.0
C5-C6-N7   114.6
C5-C6-O8   120.8
N7-C6-O8   124.6
C5-N9-O10  105.6
N9-O10-C3  109.2

### O=C(Nc1cccc(/C=N/O)c1)NC1CC1

bond     length (Å)
O1=C2    1.216
C2-N3    1.372
N3-C4    1.402
C4:C5    1.395
C5:C6    1.389
C6:C7    1.386
C7:C8    1.397
C8-C9    1.465
C9=N10   1.277
N10-O11  1.399
C8:C12   1.395
C2-N13   1.383
N13-C14  1.427
C14-C15  1.510
C15-C16  1.501
C12:C4   1.395
C16-C14  1.496
N3-H17   1.005
C5-H18   1.083
C6-H19   1.081
C7-H20   1.079
C9-H21   1.087
O11-H22  0.959
C12-H23  1.078
N13-H24  1.006
C14-H25  1.084
C15-H26  1.079
C15-H27  1.079
C16-H28  1.079
C16-H29  1.078

angle      value (degrees)
O1-C2-N3   125.0
O1-C2-N13  121.4
N3-C2-N13  113.6
C2-N3-C4   127.8
N3-C4-C5   117.0
N3-C4-C12  123.6
C5-C4-C12  119.4
C4-C5-C6   120.4
C5-C6-C7   120.6
C6-C7-C8   119.1
C7-C8-C9   121.9
C7-C8-C12  120.7
C9-C8-C12  117.5
C8-C9-N10  120.9

### O=C(Nc1cccc(/C=N\O)c1)NC1CC1

bond     length (Å)
O1=C2    1.216
C2-N3    1.372
N3-C4    1.402
C4:C5    1.395
C5:C6    1.391
C6:C7    1.385
C7:C8    1.401
C8-C9    1.466
C9=N10   1.282
N10-O11  1.401
C8:C12   1.396
C2-N13   1.383
N13-C14  1.427
C14-C15  1.495
C15-C16  1.502
C12:C4   1.396
C16-C14  1.509
N3-H17   1.005
C5-H18   1.076
C6-H19   1.081
C7-H20   1.082
C9-H21   1.084
O11-H22  0.960
C12-H23  1.078
N13-H24  1.006
C14-H25  1.084
C15-H26  1.079
C15-H27  1.078
C16-H28  1.079
C16-H29  1.079

angle      value (degrees)
O1-C2-N3   125.0
O1-C2-N13  121.4
N3-C2-N13  113.5
C2-N3-C4   127.8
N3-C4-C5   123.5
N3-C4-C12  116.2
C5-C4-C12  120.3
C4-C5-C6   118.8
C5-C6-C7   121.2
C6-C7-C8   120.2
C7-C8-C9   116.0
C7-C8-C12  118.8
C9-C8-C12  125.3
C8-C9-N10  133.3

### O[C@@H](ONc1cnon1)[C@@H]1CCS[C@H]2CCCC[C@H]12

bond     length (Å)
O1-C2    1.396
C2-O3    1.428
O3-N4    1.424
N4-C5    1.396
C5:C6    1.421
C6:N7    1.300
N7:O8    1.367
O8:N9    1.375
C2-C10   1.512
C10-C11  1.527
C11-C12  1.532
C12-S13  1.826
S13-C14  1.807
C14-C15  1.521
C15-C16  1.528
C16-C17  1.526
C17-C18  1.529
C18-C19  1.532
N9:C5    1.301
C19-C10  1.548
C19-C14  1.534
O1-H20   0.962
C2-H21   1.094
N4-H22   1.014
C6-H23   1.075
C10-H24  1.094
C11-H25  1.092
C11-H26  1.089
C12-H27  1.089
C12-H28  1.089
C14-H29  1.094
C15-H30  1.091
C15-H31  1.093
C16-H32  1.091
C16-H33  1.094
C17-H34  1.091
C17-H35  1.094
C18-H36  1.096
C18-H37  1.089
C19-H38  1.094

angle       value (degrees)
O1-C2-O3    110.5
O1-C2-C10   108.7
O3-C2-C10   106.6
C2-O3-N4    107.8
O3-N4-C5    108.9
N4-C5-C6    127.9
N4-C5-N9    122.4
C6-C5-N9    109.5
C5-C6-N7    108.2
C6-N7-O8    106.2
N7-O8-N9    111.1
O8-N9-C5    105.1
C2-C10-C11  112.7
C2-C10-C19  112.4